Acidities of C=Cc1cc(OC(F)(F)F)n[nH]1, computed (isolated molecules, 298.15 K, ±0.5 kcal/mol)

ion formed	atom	deprotonation enthalpy (kcal/mol)
C=Cc1cc(OC(F)(F)F)n[n-]1	N	338.0